## Reaction enthalpies from bond strengths (calculated, isolated molecules, 298.15 K, bond dissociation enthalpies in kJ/mol, machine-learned potential, ±3 kJ/mol)

COC(COc1ccccc1)(OC)C(C)C + CCl → C + COC(COc1ccccc1)(OC)C(C)CCl
Broken: H-C in COC(COc1ccccc1)(OC)C(C)C 425.3, C-Cl in CCl 349.7
Formed: H-C in C 438.0, C-Cl in COC(COc1ccccc1)(OC)C(C)CCl 353.5
ΔH = 775.0 - 791.5 = -16.5 kJ/mol